Calculated geometry and vibrations of C(#CC1CCCCC1)c1ccc2[nH]ncc2c1, C15H16N2 (isolated molecules, Å, at the energy minimum)

33
C15H16N2
C -0.123 0.016 -0.738
C 0.731 -0.062 0.115
C 1.724 -0.154 1.185
C 1.242 -1.092 2.300
C 2.270 -1.185 3.421
C 2.596 0.195 3.984
C 3.078 1.131 2.881
C 2.054 1.231 1.756
C -1.130 0.106 -1.751
C -1.315 1.334 -2.442
C -2.269 1.486 -3.423
C -3.060 0.367 -3.717
N -4.069 0.178 -4.608
N -4.571 -1.079 -4.563
C -3.880 -1.710 -3.635
C -2.899 -0.859 -3.050
C -1.921 -0.991 -2.054
H 2.644 -0.574 0.765
H 1.032 -2.077 1.882
H 0.299 -0.702 2.693
H 3.186 -1.641 3.034
H 1.900 -1.841 4.210
H 1.697 0.615 4.443
H 3.348 0.116 4.770
H 4.021 0.752 2.476
H 3.283 2.123 3.285
H 2.417 1.878 0.957
H 1.130 1.676 2.135
H -0.679 2.167 -2.178
H -2.394 2.427 -3.939
H -4.463 0.834 -5.254
H -4.099 -2.741 -3.415
H -1.778 -1.923 -1.525

Frequencies (harmonic, cm-1): 2, 35, 36, 95, 126, 183, 214, 233, 234, 284, 360, 368, 411, 420, 424, 430, 448, 476, 494, 540, 543, 618, 621, 672, 732, 763, 790, 798, 810, 818, 857, 860, 896, 905, 908, 935, 940, 953, 967, 990, 1052, 1063, 1066, 1090, 1109, 1120, 1157, 1163, 1190, 1211, 1260, 1265, 1272, 1289, 1293, 1297, 1319, 1331, 1333, 1361, 1371, 1376, 1387, 1389, 1402, 1424, 1467, 1487, 1487, 1491, 1492, 1497, 1510, 1544, 1623, 1671, 2292, 3003, 3018, 3019, 3024, 3029, 3033, 3077, 3077, 3081, 3085, 3089, 3192, 3201, 3208, 3256, 3693
Zero-point energy: 732.3 kJ/mol
Entropy at 298.15 K (vibrations below 60 cm^-1 counted as 60): 497.7 J/(mol K)
Rotational constants (GHz): 1.780, 0.152, 0.142